**Calculated dissociation curves (gas phase, molecules kept rigid in the shapes that they have in contact, zero with the same shapes far apart, ±0.004 eV)**

CCC(=O)NC and benzonitrile (N#Cc1ccccc1), C···N:

distance (Å): energy (eV)
2.81: -0.241
3.01: -0.323
3.21: -0.344
3.41: -0.331
3.61: -0.302
3.91: -0.250
4.21: -0.202
4.71: -0.139
5.21: -0.097
6.21: -0.051
7.21: -0.030
9.21: -0.013

CO[C@@H]1C=CC1 and ethylene (C=C), O···C:

3.11: -0.046
3.31: -0.102
3.51: -0.115
3.71: -0.108
3.91: -0.094
4.21: -0.072
4.51: -0.053
5.01: -0.031
5.51: -0.019
6.51: -0.008
7.51: -0.004
9.51: -0.001